# Calculated enthalpies of homolysis of C=Cc1nc(C=O)cc(C(=O)O)n1 (gas phase, 298.15 K, ±0.6 kcal/mol)

| bond | radicals formed | enthalpy of homolysis (kcal/mol) |
| --- | --- | --- |
| C-C | C=Cc1n[c]cc(C(=O)O)n1 + formyl radical ([CH]=O) | 91.0 |
| C-H | C=Cc1nc([C]=O)cc(C(=O)O)n1 + hydrogen atom ([H]) | 93.6 |
| C-C | C=Cc1n[c]cc(C=O)n1 + O=[C]O | 99.0 |
| C-O | C=Cc1nc([C]=O)cc(C=O)n1 + hydroxyl radical ([OH]) | 112.5 |
| C-H | C=[C]c1nc(C=O)cc(C(=O)O)n1 + hydrogen atom ([H]) | 112.7 |
| O-H | C=Cc1nc(C=O)cc(C([O])=O)n1 + hydrogen atom ([H]) | 112.7 |
| C-H | [CH]=Cc1nc(C=O)cc(C(=O)O)n1 + hydrogen atom ([H]) | 112.7 |
| C-C | vinyl radical ([CH]=C) + O=Cc1cc(C(=O)O)n[c]n1 | 117.1 |
| C-H | C=Cc1nc(C=O)[c]c(C(=O)O)n1 + hydrogen atom ([H]) | 119.3 |